## Calculated bond lengths and angles (gas phase, atoms numbered as in the SMILES, hydrogens last)

### C[Si](C)(C)[C@]1(S)O[C@@H]1O

bond	length (Å)
C1-Si2	1.868
Si2-C3	1.861
Si2-C4	1.858
Si2-C5	1.899
C5-S6	1.789
C5-O7	1.469
O7-C8	1.406
C8-O9	1.378
C8-C5	1.461

angle	value (degrees)
C1-Si2-C3	110.6
C1-Si2-C4	109.6
C1-Si2-C5	107.8
C3-Si2-C4	112.3
C3-Si2-C5	107.2
C4-Si2-C5	109.2
Si2-C5-S6	117.7
Si2-C5-O7	116.2
Si2-C5-C8	121.8
S6-C5-O7	115.8
S6-C5-C8	114.0
O7-C5-C8	57.3
C5-O7-C8	61.0
O7-C8-O9	118.0

### C[Si](C)(C)[C@]1(SCO)CC[C@H](N)[C@@]1(F)/C=N/O

bond	length (Å)
C1-Si2	1.868
Si2-C3	1.867
Si2-C4	1.867
Si2-C5	1.928
C5-S6	1.826
S6-C7	1.814
C7-O8	1.401
C5-C9	1.563
C9-C10	1.538
C10-C11	1.534
C11-N12	1.449
C11-C13	1.527
C13-F14	1.416
C13-C15	1.495
C15=N16	1.269
N16-O17	1.392
C13-C5	1.548

angle	value (degrees)
C1-Si2-C3	107.9
C1-Si2-C4	109.8
C1-Si2-C5	111.8
C3-Si2-C4	110.5
C3-Si2-C5	107.0
C4-Si2-C5	109.8
Si2-C5-S6	103.1
Si2-C5-C9	110.5
Si2-C5-C13	114.0
S6-C5-C9	112.3
S6-C5-C13	113.7
C9-C5-C13	103.5
C5-S6-C7	106.8
S6-C7-O8	116.0

### C[Si](C)(C)[C@]1(SCO)CC[C@@H](N)[C@]1(F)/C=N/O

bond	length (Å)
C1-Si2	1.867
Si2-C3	1.870
Si2-C4	1.867
Si2-C5	1.942
C5-S6	1.819
S6-C7	1.832
C7-O8	1.398
C5-C9	1.568
C9-C10	1.535
C10-C11	1.527
C11-N12	1.445
C11-C13	1.535
C13-F14	1.426
C13-C15	1.489
C15=N16	1.273
N16-O17	1.397
C13-C5	1.534

angle	value (degrees)
C1-Si2-C3	108.8
C1-Si2-C4	108.5
C1-Si2-C5	106.8
C3-Si2-C4	109.0
C3-Si2-C5	110.5
C4-Si2-C5	113.1
Si2-C5-S6	100.8
Si2-C5-C9	107.8
Si2-C5-C13	113.8
S6-C5-C9	114.9
S6-C5-C13	115.6
C9-C5-C13	104.0
C5-S6-C7	108.2
S6-C7-O8	115.9

### C[Si](C)(C)[C@]1([N+](=O)[O-])[C@@H](F)[C@H]1[N+](=O)[O-]

bond	length (Å)
C1-Si2	1.864
Si2-C3	1.855
Si2-C4	1.855
Si2-C5	1.909
C5-N6	1.476
N6=O7	1.216
N6-O8	1.222
C5-C9	1.492
C9-F10	1.343
C9-C11	1.513
C11-N12	1.468
N12=O13	1.223
N12-O14	1.216
C11-C5	1.514

angle	value (degrees)
C1-Si2-C3	111.4
C1-Si2-C4	112.2
C1-Si2-C5	106.3
C3-Si2-C4	112.7
C3-Si2-C5	107.3
C4-Si2-C5	106.5
Si2-C5-N6	110.9
Si2-C5-C9	121.8
Si2-C5-C11	117.6
N6-C5-C9	119.0
N6-C5-C11	118.7
C9-C5-C11	60.4
C5-N6-O7	117.4
C5-N6-O8	116.1

### C[Si](C)(C)[C@]1([N+](=O)[O-])SN[C@@H](N)[C@H]1F

bond	length (Å)
C1-Si2	1.859
Si2-C3	1.859
Si2-C4	1.863
Si2-C5	1.936
C5-N6	1.512
N6=O7	1.217
N6-O8	1.223
C5-S9	1.829
S9-N10	1.714
N10-C11	1.476
C11-N12	1.429
C11-C13	1.530
C13-F14	1.393
C13-C5	1.531

angle	value (degrees)
C1-Si2-C3	111.4
C1-Si2-C4	110.0
C1-Si2-C5	109.8
C3-Si2-C4	111.9
C3-Si2-C5	105.7
C4-Si2-C5	108.0
Si2-C5-N6	106.4
Si2-C5-S9	108.3
Si2-C5-C13	115.1
N6-C5-S9	113.3
N6-C5-C13	109.4
S9-C5-C13	104.4
C5-N6-O7	118.6
C5-N6-O8	115.8

### C[Si](C)(C)C1([Si](C)(C)C)C[C@H](Cl)NCC[C@H](CCO)[C@@H]1Cl

bond	length (Å)
C1-Si2	1.874
Si2-C3	1.874
Si2-C4	1.877
Si2-C5	1.947
C5-Si6	1.931
Si6-C7	1.876
Si6-C8	1.876
Si6-C9	1.886
C5-C10	1.549
C10-C11	1.521
C11-Cl12	1.890
C11-N13	1.393
N13-C14	1.457
C14-C15	1.520
C15-C16	1.532
C16-C17	1.536
C17-C18	1.513
C18-O19	1.424
C16-C20	1.542
C20-Cl21	1.837
C20-C5	1.549

angle	value (degrees)
C1-Si2-C3	109.1
C1-Si2-C4	107.5
C1-Si2-C5	111.2
C3-Si2-C4	103.2
C3-Si2-C5	112.1
C4-Si2-C5	113.5
Si2-C5-Si6	107.4
Si2-C5-C10	103.3
Si2-C5-C20	106.4
Si6-C5-C10	111.4
Si6-C5-C20	111.4
C10-C5-C20	116.2
C5-Si6-C7	110.4
C5-Si6-C8	118.1